# Electron affinities of radicals, calculated (isolated molecules, 298.15 K, machine-learned potential, ±0.5 kcal/mol)

radical	anion	electron affinity (kcal/mol)
C=CC=CS[C](C=C)C(=O)O	C=CC=CS[C-](C=C)C(=O)O	50.9
C=CC=CSC(C=C)C([O])=O	C=CC=CSC(C=C)C(=O)[O-]	87.0